Conformers of CS(=O)(=O)[C@H]1C[C@H](C(F)(F)F)CCC1=O (calculated, gas phase, atoms numbered as in the SMILES, hydrogens last, machine-learned potential, ±0.1 kcal/mol)

conformer	shape	ΔE (kcal/mol)
1	C1-S2-C5-C6 166°; C6-C7-C8-F9 179°	0.00
2	C1-S2-C5-C6 164°; C6-C7-C8-F9 173°	2.09
3	C1-S2-C5-C6 166°; C6-C7-C8-F9 68°	3.79
4	C1-S2-C5-C6 176°; C6-C7-C8-F9 178°	3.82